## Computed effects of one substituent (isolated molecules, 298.15 K, from a machine-learned potential, ±2 kJ/mol)

### Bond dissociation enthalpy

| substituent | molecule | product | bond dissociation enthalpy (kJ/mol) |
| --- | --- | --- | --- |
| carbamoyl | NC(=O)C(O)C(=O)OCBr | NC(=O)[C](O)C(=O)OCBr + [H] | 324 |
| cyano | N#CC(O)C(=O)OCBr | N#C[C](O)C(=O)OCBr + [H] | 329 |
| cyclopropyl | O=C(OCBr)C(O)C1CC1 | O=C(OCBr)[C](O)C1CC1 + [H] | 331 |
| methyl | CC(O)C(=O)OCBr | C[C](O)C(=O)OCBr + [H] | 340 |
| benzyl | O=C(OCBr)C(O)Cc1ccccc1 | O=C(OCBr)[C](O)Cc1ccccc1 + [H] | 347 |
| tert-butyl | CC(C)(C)C(O)C(=O)OCBr | CC(C)(C)[C](O)C(=O)OCBr + [H] | 355 |
| methylsulfonyl | CS(=O)(=O)C(O)C(=O)OCBr | CS(=O)(=O)[C](O)C(=O)OCBr + [H] | 375 |
| bromo | O=C(OCBr)C(O)Br | O=C(OCBr)[C](O)Br + [H] | 384 |

### Proton affinity

| substituent | molecule | product | proton affinity (kJ/mol) |
| --- | --- | --- | --- |
| bromo | CC(=O)OOC(=O)CBr | CC(=[OH+])OOC(=O)CBr | 794 |
| difluoromethyl | CC(=O)OOC(=O)CC(F)F | CC(=[OH+])OOC(=O)CC(F)F | 796 |
| nitro | CC(=O)OOC(=O)C[N+](=O)[O-] | CC(=[OH+])OOC(=O)C[N+](=O)[O-] | 799 |
| trimethylsilyl | CC(=O)OOC(=O)C[Si](C)(C)C | CC(=[OH+])OOC(=O)C[Si](C)(C)C | 814 |
| phenoxy | CC(=O)OOC(=O)COc1ccccc1 | CC(=[OH+])OOC(=O)COc1ccccc1 | 823 |
| 4-methoxyphenyl | COc1ccc(CC(=O)OOC(C)=O)cc1 | COc1ccc(CC(=O)OOC(C)=[OH+])cc1 | 833 |
| benzyl | CC(=O)OOC(=O)CCc1ccccc1 | CC(=[OH+])OOC(=O)CCc1ccccc1 | 840 |
| carboxy | CC(=O)OOC(=O)CC(=O)O | CC(=[OH+])OOC(=O)CC(=O)O | 850 |

| substituent | molecule | product | proton affinity (kJ/mol) |
| --- | --- | --- | --- |
| fluoro | FN1CCN(S)CC1 | F[NH+]1CCN(S)CC1 | 859 |
| chloro | SN1CCN(Cl)CC1 | SN1CC[NH+](Cl)CC1 | 879 |
| methylthio | CSN1CCN(S)CC1 | CS[NH+]1CCN(S)CC1 | 911 |
| amino | NN1CCN(S)CC1 | N[NH+]1CCN(S)CC1 | 924 |
| acetoxy | CC(=O)ON1CCN(S)CC1 | CC(=O)O[NH+]1CCN(S)CC1 | 930 |
| cyclopropyl | SN1CCN(C2CC2)CC1 | SN1CC[NH+](C2CC2)CC1 | 946 |
| ethyl | CCN1CCN(S)CC1 | CC[NH+]1CCN(S)CC1 | 956 |
| isopropyl | CC(C)N1CCN(S)CC1 | CC(C)[NH+]1CCN(S)CC1 | 965 |